# Bond dissociation enthalpies (computed, gas phase, 298.15 K, from a machine-learned potential, ±0.4 kcal/mol)

## NC(O)COC(F)(F)F

bond,radicals formed,bond dissociation enthalpy (kcal/mol)
C-F,NC(O)CO[C](F)F + [F],128.2
O-H,NC([O])COC(F)(F)F + [H],108.4
C-O,NC(O)C[O] + F[C](F)F,104.3
N-H,[NH]C(O)COC(F)(F)F + [H],103.1
C-H,NC(O)[CH]OC(F)(F)F + [H],101.6
C-O,[CH2]C(N)O + [O]C(F)(F)F,100.3
C-H,N[C](O)COC(F)(F)F + [H],95.3
C-O,N[CH]COC(F)(F)F + [OH],93.4
C-N,[NH2] + O[CH]COC(F)(F)F,89.6
C-C,N[CH]O + [CH2]OC(F)(F)F,88.6

## NC(O)CS

bond,radicals formed,bond dissociation enthalpy (kcal/mol)
O-H,NC([O])CS + [H],107.9
N-H,[NH]C(O)CS + [H],102.2
C-H,NC(O)[CH]S + [H],95.6
C-O,N[CH]CS + [OH],93.7
C-H,N[C](O)CS + [H],92.3
C-N,[NH2] + O[CH]CS,87.9
S-H,NC(O)C[S] + [H],87.0
C-C,N[CH]O + [CH2]S,82.3
C-S,[CH2]C(N)O + [SH],77.2

## NCC(N)(O)CF

bond,radicals formed,bond dissociation enthalpy (kcal/mol)
C-F,[CH2]C(N)(O)CN + [F],113.9
O-H,NCC(N)([O])CF + [H],107.1
N-H,[NH]C(O)(CN)CF + [H],103.5
C-H,NCC(N)(O)[CH]F + [H],101.3
N-H,[NH]CC(N)(O)CF + [H],100.8
C-O,NC[C](N)CF + [OH],94.6
C-H,N[CH]C(N)(O)CF + [H],92.9
C-N,[NH2] + [CH2]C(N)(O)CF,88.7
C-C,NC[C](N)O + [CH2]F,87.2
C-N,NC[C](O)CF + [NH2],86.7
C-C,[CH2]N + N[C](O)CF,81.3

## NCC(N)(O)CO

bond,radicals formed,bond dissociation enthalpy (kcal/mol)
O-H,NCC(N)([O])CO + [H],107.9
O-H,NCC(N)(O)C[O] + [H],107.7
N-H,[NH]C(O)(CN)CO + [H],102.9
N-H,[NH]CC(N)(O)CO + [H],101.2
C-O,[CH2]C(N)(O)CN + [OH],98.7
C-O,NC[C](N)CO + [OH],97.8
C-H,NCC(N)(O)[CH]O + [H],95.9
C-H,N[CH]C(N)(O)CO + [H],94.1
C-N,[NH2] + [CH2]C(N)(O)CO,90.2
C-N,NC[C](O)CO + [NH2],89.6
C-C,NC[C](N)O + [CH2]O,85.4
C-C,[CH2]N + N[C](O)CO,83.7